## Reaction enthalpies from bond strengths (computed, gas phase, 298.15 K, bond dissociation enthalpies in kcal/mol, ±0.5 kcal/mol)

CC(=O)CC(=N)O + O -> N=C(O)CO + CC=O: ΔH 18.7 kcal/mol
  broken: C-C in CC(=O)CC(=N)O 76.7, O-H in O 118.6
  formed: C-O in N=C(O)CO 87.5, C-H in CC=O 89.1